# Calculated vibrations (isolated molecules, harmonic)

## OCCc1cccc2c(Cl)cnc(Br)c12, C11H9BrClNO

Frequencies (harmonic, cm-1): 14, 70, 89, 104, 145, 175, 184, 215, 250, 272, 296, 330, 376, 415, 455, 477, 495, 533, 537, 573, 597, 636, 679, 782, 786, 824, 834, 879, 924, 925, 937, 962, 1005, 1037, 1076, 1090, 1126, 1159, 1196, 1204, 1222, 1251, 1272, 1300, 1338, 1358, 1369, 1389, 1415, 1431, 1466, 1502, 1515, 1520, 1596, 1616, 1649, 3043, 3072, 3113, 3163, 3186, 3203, 3209, 3228, 3828
Zero-point energy: 111.4 kcal/mol
Entropy at 298.15 K (vibrations below 60 cm^-1 counted as 60): 487.6 J/(mol K)
Rotational constants (GHz): 0.558, 0.328, 0.219

## NC[C@@H](CO)C(=O)NCC=O, C6H12N2O3

Frequencies (harmonic, cm-1): 56, 86, 115, 150, 166, 186, 219, 228, 299, 308, 325, 358, 400, 458, 550, 600, 680, 694, 778, 803, 832, 856, 887, 915, 929, 945, 1016, 1031, 1092, 1111, 1146, 1161, 1200, 1232, 1293, 1302, 1314, 1327, 1380, 1391, 1402, 1410, 1439, 1443, 1452, 1507, 1521, 1596, 1643, 1733, 1784, 2957, 2994, 3042, 3054, 3063, 3070, 3098, 3102, 3386, 3498, 3594, 3712
Zero-point energy: 122.0 kcal/mol
Entropy at 298.15 K (vibrations below 60 cm^-1 counted as 60): 437.3 J/(mol K)
Rotational constants (GHz): 1.533, 0.856, 0.817